## Heats of reaction (computed, isolated molecules, 298.15 K, ±3 kJ/mol)

reaction: heat of reaction (kJ/mol) | ΔG (kJ/mol) | log10 K
CCC12CCCCC1N2 + ClCl -> CCC12CCC(Cl)CC1N2 + Cl: -137 | -135 | 23.6
CCC12CCCCC1N2 + ClCl -> CCC12NC1CCCC2Cl + Cl: -134 | -132 | 23.0
CCC1C(F)N1B(O)O + C -> CC + CC1C(F)N1B(O)O: 16 | 13 | -2.2
CCC1C(F)N1B(O)O + ClCl -> OB(O)N1C(F)C1CCCl + Cl: -116 | -113 | 19.9
CCC1CC(F)CCO1 + ClCl -> FC1CCOC(CCCl)C1 + Cl: -122 | -120 | 21.0
CCC1CC(F)CCO1 + C -> CC + CC1CC(F)CCO1: 11 | 8 | -1.4
CCC1CC(N)CS1 + C -> CC + CC1CC(N)CS1: 13 | 9 | -1.7
CCC1CC(N)CS1 + ClCl -> NC1CSC(CCCl)C1 + Cl: -120 | -118 | 20.6